Calculated reaction enthalpies from bond strengths (gas phase, 298.15 K, bond dissociation enthalpies in kcal/mol, from a machine-learned potential, ±0.5 kcal/mol)

O=C(O)c1cc(Cl)ccn1 + chlorine, ClCl → O=C(O)Cl + Clc1ccnc(Cl)c1; broken C-C in O=C(O)c1cc(Cl)ccn1 102.1, Cl-Cl in chlorine, ClCl 57.8; formed C-Cl in O=C(O)Cl 84.1, C-Cl in Clc1ccnc(Cl)c1 92.5; ΔH 159.9 - 176.6 = -16.7 kcal/mol

OOC1CCCC1 + hydrogen chloride, Cl → OOC1CCC(Cl)C1 + hydrogen, [H][H]; broken C-H in OOC1CCCC1 96.7, Cl-H in hydrogen chloride, Cl 103.0; formed C-Cl in OOC1CCC(Cl)C1 83.5, H-H in hydrogen, [H][H] 104.1; ΔH 199.7 - 187.6 = 12.1 kcal/mol

C=CC(C#N)OCC=Cc1ccc(F)cc1 + hydrogen fluoride, F → C=CC(C#N)OCC=CF + fluorobenzene, Fc1ccccc1; broken C-C in C=CC(C#N)OCC=Cc1ccc(F)cc1 118.9, F-H in hydrogen fluoride, F 136.3; formed C-F in C=CC(C#N)OCC=CF 124.4, C-H in fluorobenzene, Fc1ccccc1 113.7; ΔH 255.2 - 238.1 = 17.1 kcal/mol

O=C(CBr)NCCl + hydrogen fluoride, F → O=C(F)CBr + NCCl; broken C-N in O=C(CBr)NCCl 96.3, F-H in hydrogen fluoride, F 136.3; formed C-F in O=C(F)CBr 117.5, N-H in NCCl 103.9; ΔH 232.6 - 221.4 = 11.2 kcal/mol